## Reaction thermochemistry (calculated, isolated molecules, 298.15 K, ±0.6 kcal/mol)

| reaction | ΔH (kcal/mol) | Gibbs energy of reaction (kcal/mol) | log10 K |
| --- | --- | --- | --- |
| Fc1nc(Br)c[nH]1 + chlorine, ClCl -> Fc1nc(Br)c(Cl)[nH]1 + hydrogen chloride, Cl | -24.7 | -24.4 | 17.9 |
| Fc1nc(Br)c[nH]1 + hydrogen chloride, Cl -> Fc1nc(Cl)c[nH]1 + hydrogen bromide, Br | 0.9 | 0.9 | -0.6 |
| Fc1nc(Br)c[nH]1 + nitric acid, O[N+](=O)[O-] -> O=[N+]([O-])c1[nH]c(F)nc1Br + water, O | -24.7 | -23.2 | 17.0 |
| Fc1nc(C(F)(F)F)c[nH]1 + chlorine, ClCl -> Fc1nc(C(F)(F)F)c(Cl)[nH]1 + hydrogen chloride, Cl | -23.0 | -22.4 | 16.4 |
| Fc1nc(C(F)(F)F)c[nH]1 + methane, C -> Cc1c[nH]c(F)n1 + fluoroform, FC(F)F | 2.9 | 1.1 | -0.8 |
| Fc1nc(C(F)(F)F)c[nH]1 + nitric acid, O[N+](=O)[O-] -> O=[N+]([O-])c1[nH]c(F)nc1C(F)(F)F + water, O | -20.6 | -18.8 | 13.8 |
| Fc1nc(Cl)c[nH]1 + chlorine, ClCl -> Fc1nc(Cl)c(Cl)[nH]1 + hydrogen chloride, Cl | -24.6 | -24.2 | 17.8 |
| Fc1nc(Cl)c[nH]1 + nitric acid, O[N+](=O)[O-] -> O=[N+]([O-])c1[nH]c(F)nc1Cl + water, O | -24.7 | -23.2 | 17.0 |
| Fc1nc(S)c[nH]1 + nitric acid, O[N+](=O)[O-] -> O=[N+]([O-])c1[nH]c(F)nc1S + water, O | -29.2 | -27.1 | 19.9 |
| Fc1nc(S)c[nH]1 + chlorine, ClCl -> Fc1nc(S)c(Cl)[nH]1 + hydrogen chloride, Cl | -24.8 | -24.5 | 18.0 |